**Calculated enthalpies of homolysis (isolated molecules, 298.15 K, some bonds left out, ±1.9 kJ/mol)**

[C-]#[N+]CC(F)F

bond: radicals formed, enthalpy of homolysis (kJ/mol)
C-C: [C-]#[N+][CH2] + F[CH]F, 362
C-F: [C-]#[N+]C[CH]F + [F] (fluorine atom), 505
C-H: [C-]#[N+][CH]C(F)F + [H] (hydrogen atom), 402
C-H: [C-]#[N+]C[C](F)F + [H] (hydrogen atom), 430

FN1CCN(Cl)CC1

F-N: [F] (fluorine atom) + ClN1CC[N]CC1, 298
Cl-N: FN1CC[N]CC1 + [Cl] (chlorine atom), 242

Cc1cocc1F

C-C: [CH3] (methyl radical) + Fc1[c]coc1, 470
C-F: Cc1[c]coc1 + [F] (fluorine atom), 533
C-H: [CH2]c1cocc1F + [H] (hydrogen atom), 381
C-H: Cc1[c]occ1F + [H] (hydrogen atom), 501
C-H: Cc1co[c]c1F + [H] (hydrogen atom), 508

Fc1cnnc(S)c1

C-F: [F] (fluorine atom) + Sc1c[c]cnn1, 519
C-S: Fc1c[c]nnc1 + [SH] (sulfanyl radical), 361
C-H: Fc1[c]nnc(S)c1 + [H] (hydrogen atom), 461
S-H: Fc1cnnc([S])c1 + [H] (hydrogen atom), 368
C-H: Fc1[c]c(S)nnc1 + [H] (hydrogen atom), 478

Fc1ccccc1Br

C-F: [F] (fluorine atom) + Brc1[c]cccc1, 525
C-Br: Fc1[c]cccc1 + [Br] (bromine atom), 344
C-H: Fc1[c]cccc1Br + [H] (hydrogen atom), 482
C-H: Fc1c[c]ccc1Br + [H] (hydrogen atom), 475
C-H: Fc1cc[c]cc1Br + [H] (hydrogen atom), 476
C-H: Fc1ccc[c]c1Br + [H] (hydrogen atom), 477

CSc1csc(O)n1

C-S: [CH3] (methyl radical) + Oc1nc([S])cs1, 275
C-S: C[S] + Oc1n[c]cs1, 371
C-O: CSc1cs[c]n1 + [OH] (hydroxyl radical), 473
C-H: [CH2]Sc1csc(O)n1 + [H] (hydrogen atom), 397
C-H: CSc1[c]sc(O)n1 + [H] (hydrogen atom), 494
O-H: CSc1csc([O])n1 + [H] (hydrogen atom), 310